Effects of one substituent, computed (gas phase, 298.15 K, machine-learned potential, ±0.5 kcal/mol):

Bond dissociation enthalpy:

substituent: molecule, product, bond dissociation enthalpy (kcal/mol)
- 4-fluorophenyl: Fc1ccc(C2=CCCC2Br)cc1, Fc1ccc(C2=CC[CH]C2Br)cc1 + [H], 94.7
- H: BrC1C=CCC1, BrC1[CH]CC=C1 + [H], 94.9
- phenoxy: BrC1CCC=C1Oc1ccccc1, BrC1[CH]CC=C1Oc1ccccc1 + [H], 95.3
- methoxy: COC1=CCCC1Br, COC1=CC[CH]C1Br + [H], 95.3
- acetyl: CC(=O)C1=CCCC1Br, CC(=O)C1=CC[CH]C1Br + [H], 95.4
- methylsulfonyl: CS(=O)(=O)C1=CCCC1Br, CS(=O)(=O)C1=CC[CH]C1Br + [H], 95.6

substituent: molecule, product, bond dissociation enthalpy (kcal/mol)
- trimethylsilyl: C=CCCC(C=C)[Si](C)(C)C, C=[C]CCC(C=C)[Si](C)(C)C + [H], 107.1
- methylsulfonyl: C=CCCC(C=C)S(C)(=O)=O, C=[C]CCC(C=C)S(C)(=O)=O + [H], 107.5
- isopropyl: C=CCCC(C=C)C(C)C, C=[C]CCC(C=C)C(C)C + [H], 107.5
- propynyl: C=CCCC(C#CC)C=C, C=[C]CCC(C#CC)C=C + [H], 107.5
- 2-furyl: C=CCCC(C=C)c1ccco1, C=[C]CCC(C=C)c1ccco1 + [H], 107.5
- trifluoromethoxy: C=CCCC(C=C)OC(F)(F)F, C=[C]CCC(C=C)OC(F)(F)F + [H], 107.7
- 4-pyridyl: C=CCCC(C=C)c1ccncc1, C=[C]CCC(C=C)c1ccncc1 + [H], 107.7
- cyano: C=CCCC(C#N)C=C, C=[C]CCC(C#N)C=C + [H], 107.9

Esterification with methanol with CO:

substituent: molecule, product, reaction enthalpy (kcal/mol)
- 4-(trifluoromethyl)phenyl: CSC(Nc1ccc(C(F)(F)F)cc1)C(=O)O, COC(=O)C(Nc1ccc(C(F)(F)F)cc1)SC + O, -7.0
- cyanomethyl: CSC(NCC#N)C(=O)O, COC(=O)C(NCC#N)SC + O, -6.4
- H: CSC(N)C(=O)O, COC(=O)C(N)SC + O, -5.4
- dimethylamino: CSC(NN(C)C)C(=O)O, COC(=O)C(NN(C)C)SC + O, -5.3
- 2-thienyl: CSC(Nc1cccs1)C(=O)O, COC(=O)C(Nc1cccs1)SC + O, -3.6
- aminomethyl: CSC(NCN)C(=O)O, COC(=O)C(NCN)SC + O, -3.3